## Enthalpies of isomers, computed (gas phase, 298.15 K)

### C11H11N5O (±3 kJ/mol)

isomer: ΔH relative to the lowest isomer listed (kJ/mol)
CC(=O)Nc1ccc(/C=N/c2nnc[nH]2)cc1: 0.0
O=C(NCC1CC1)c1cnc2cncnc2n1: 46.5
CN(COc1nc[nH]n1)c1cccc(C#N)c1: 81.8

### C7H12O2Si2 (±2 kJ/mol)

[SiH3]CO[SiH2]Oc1ccccc1: 0.0
[SiH3][SiH2]OCOc1ccccc1: 140.2

### C8H10F2O3 (±1 kJ/mol)

CC(=O)C[C@H]1COC(=O)[C@@H]1C(F)F: 0.0
CC(=O)C[C@H]1COC(=O)[C@H]1C(F)F: 4.3

### C18H16 (±1.2 kJ/mol)

CC#Cc1cccc(/C=C/c2ccc(C)cc2)c1: 0.0
CC#Cc1cccc(/C=C\c2ccc(C)cc2)c1: 12.5

### C4H7N5O (±0.8 kJ/mol)

Cc1nnn(/C=N/O)c1N: 0.0
Cc1nnn(/C=N\O)c1N: 11.1

### C12H14N2OS (±1.1 kJ/mol)

CO/C(Cc1ccc(C#N)cc1)=N/CSC: 0.0
CO/C(Cc1ccc(C#N)cc1)=N\CSC: 15.5

### C5H9NO4 (±0.8 kJ/mol)

O=[N+]([O-])O[C@H]1CCC[C@@H]1O: 0.0
O=[N+]([O-])O[C@H]1CCC[C@H]1O: 6.1

### C16H29NOS2 (±4 kJ/mol)

CS[C@H]1CCS[C@]2(C(C)(C)C)C[C@@H](C(N)=O)CCC[C@H]12: 0.0
C1CC[C@H](CS[C@@H]2CNCC[C@H]3CCCO[C@H]32)CSC1: 109.8